Electron affinities of radicals (calculated, isolated molecules, 298.15 K, ±0.5 kcal/mol)

{"radical": "C1C[N]C2CCC2NC1", "anion": "C1C[N-]C2CCC2NC1", "electron_affinity_kcal_per_mol": 23.9}
{"radical": "C1C[N]C2CCNC2C1", "anion": "C1C[N-]C2CCNC2C1", "electron_affinity_kcal_per_mol": 24.8}
{"radical": "C1CNC2CC[N]C2C1", "anion": "C1CNC2CC[N-]C2C1", "electron_affinity_kcal_per_mol": 15.3}
{"radical": "C1C[N]C2CCOC2C1", "anion": "C1C[N-]C2CCOC2C1", "electron_affinity_kcal_per_mol": 23.6}
{"radical": "C1C[N]C2CCSC2C1", "anion": "C1C[N-]C2CCSC2C1", "electron_affinity_kcal_per_mol": 26.6}
{"radical": "C1C[N]C2CNC2C1", "anion": "C1C[N-]C2CNC2C1", "electron_affinity_kcal_per_mol": 21.6}
{"radical": "C1CNC2C[N]C2C1", "anion": "C1CNC2C[N-]C2C1", "electron_affinity_kcal_per_mol": 19.9}
{"radical": "C1C[N]C2COC2C1", "anion": "C1C[N-]C2COC2C1", "electron_affinity_kcal_per_mol": 23.1}
{"radical": "C1C[N]C2COCC2C1", "anion": "C1C[N-]C2COCC2C1", "electron_affinity_kcal_per_mol": 25.2}
{"radical": "C1C[N]C2NCSC2C1", "anion": "C1C[N-]C2NCSC2C1", "electron_affinity_kcal_per_mol": 30.9}